Electron affinities of radicals, computed (gas phase, 298.15 K, machine-learned potential, ±2 kJ/mol)

| radical | anion | electron affinity (kJ/mol) |
| --- | --- | --- |
| COC(O)([CH]C(N)=O)CN | COC(O)([CH-]C(N)=O)CN | 229 |
| [CH2]C(=O)C(O)(CN(C)C)OC | [CH2-]C(=O)C(O)(CN(C)C)OC | 231 |
| COC([O])(CN(C)C)C(C)=O | COC([O-])(CN(C)C)C(C)=O | 250 |
| COC([O])(CN)Cc1ccco1 | COC([O-])(CN)Cc1ccco1 | 259 |
| COC([O])(CN)C(N)=O | COC([O-])(CN)C(N)=O | 267 |
| COC(O)(CN)C([NH])=O | COC(O)(CN)C([NH-])=O | 334 |
| COC(O)(CN(C)C)C([O])=O | COC(O)(CN(C)C)C(=O)[O-] | 334 |
| COC(O)(CN)CC([NH])=O | COC(O)(CN)CC([NH-])=O | 343 |